Geometry and vibrations, calculated (gas phase, Å, at the energy minimum)

**N#CC1=C[C@@H]([SiH3])C1, C5H7NSi**

Vibrational wavenumbers, cm⁻¹: 74, 128, 169, 217, 219, 369, 509, 518, 540, 626, 656, 717, 872, 922, 935, 942, 961, 964, 975, 998, 1092, 1174, 1187, 1213, 1241, 1276, 1478, 1631, 2251, 2257, 2258, 2271, 3061, 3064, 3126, 3214
Zero-point energy: 63.0 kcal/mol
Entropy at 298.15 K (vibrations below 60 cm^-1 counted as 60): 363.0 J/(mol K)
Rotational constants (GHz): 6.994, 1.039, 1.020

14
N#CC1=C[C@@H]([SiH3])C1 C5H7NSi
C -0.313 -0.807 -0.144
Si -1.546 -0.655 1.259
H -1.350 0.658 1.905
N 3.004 2.371 -1.012
C -0.227 0.461 -1.072
C 1.187 0.598 -0.552
C 1.126 -0.507 0.212
H 1.837 -0.994 0.863
H -0.303 0.239 -2.135
H -0.898 1.282 -0.820
H -0.457 -1.742 -0.689
H -1.338 -1.729 2.250
H -2.920 -0.743 0.727
C 2.198 1.568 -0.791

**O=C(O)C/C=C/C(=O)Cc1ccccc1, C12H12O3**

Vibrational wavenumbers, cm⁻¹: 19, 26, 36, 54, 70, 99, 142, 158, 243, 270, 294, 334, 411, 425, 469, 510, 520, 552, 565, 627, 636, 665, 680, 713, 750, 800, 842, 864, 878, 907, 932, 960, 972, 992, 1005, 1008, 1019, 1051, 1098, 1116, 1153, 1164, 1174, 1202, 1211, 1221, 1281, 1296, 1303, 1321, 1334, 1342, 1369, 1421, 1456, 1483, 1490, 1533, 1632, 1652, 1702, 1731, 1819, 3038, 3062, 3112, 3117, 3166, 3169, 3176, 3187, 3196, 3196, 3208, 3769
Zero-point energy: 134.9 kcal/mol
Entropy at 298.15 K (vibrations below 60 cm^-1 counted as 60): 504.7 J/(mol K)
Rotational constants (GHz): 0.879, 0.315, 0.261

27
O=C(O)C/C=C/C(=O)Cc1ccccc1 C12H12O3
H 4.409 -3.460 -1.017
H 1.176 -0.460 0.167
O 0.195 2.886 -1.665
C 0.210 1.971 0.533
H -4.328 1.025 0.072
C -2.245 1.489 0.252
C 0.467 1.930 -0.962
H 1.097 -2.433 -1.541
C 3.054 -2.191 -0.828
C 1.020 0.705 -1.577
H -4.267 -0.751 1.798
H -2.273 2.265 -0.502
C 1.322 -0.408 -0.904
O 3.429 -1.853 0.262
C 1.853 -1.642 -1.553
H -0.085 -0.026 2.372
H -2.137 -1.269 2.948
C -3.367 -0.208 1.546
C -1.039 1.201 0.893
H 1.161 0.767 -2.650
C -1.014 0.202 1.864
H 0.095 3.021 0.796
H 1.064 1.570 1.078
O 3.666 -3.148 -1.550
C -3.401 0.789 0.576
C -2.171 -0.499 2.191
H 2.110 -1.474 -2.598

**O=C(O)C/C=C\C(=O)Cc1ccccc1, C12H12O3**

Vibrational wavenumbers, cm⁻¹: 22, 28, 38, 80, 104, 147, 167, 200, 217, 303, 341, 382, 410, 454, 468, 492, 537, 596, 626, 643, 702, 712, 742, 778, 785, 836, 845, 861, 875, 909, 934, 954, 973, 991, 1010, 1015, 1019, 1045, 1050, 1096, 1133, 1173, 1175, 1201, 1220, 1244, 1263, 1302, 1305, 1308, 1334, 1365, 1434, 1447, 1477, 1489, 1491, 1532, 1633, 1651, 1661, 1720, 1837, 3059, 3077, 3125, 3146, 3167, 3172, 3175, 3186, 3190, 3200, 3211, 3499
Zero-point energy: 135.8 kcal/mol
Entropy at 298.15 K (vibrations below 60 cm^-1 counted as 60): 487.1 J/(mol K)
Rotational constants (GHz): 1.343, 0.273, 0.266

27
O=C(O)C/C=C\C(=O)Cc1ccccc1 C12H12O3
H 1.848 -1.435 -1.093
H -0.653 1.076 1.041
H -4.556 0.486 -0.348
H 3.506 -2.274 0.532
C -2.583 0.521 0.448
C 1.786 0.542 -0.259
H 1.055 0.823 -2.270
C 3.658 -0.409 1.585
C -3.812 -1.493 -0.341
C 0.752 1.031 -1.246
C 2.233 -0.778 -0.324
C -3.598 0.009 -0.529
O -4.763 -1.951 0.228
O -2.846 -2.264 -0.847
C 3.165 -1.250 0.592
H -2.164 -1.700 -1.260
C 3.215 0.907 1.656
O -0.980 -0.504 -1.802
H 3.596 1.567 2.423
C 2.282 1.378 0.738
H 4.383 -0.776 2.296
H -3.279 0.196 -1.553
H -2.974 0.818 1.414
C -0.560 0.320 -1.000
H 0.607 2.105 -1.126
C -1.262 0.651 0.254
H 1.942 2.405 0.793